**Effects of one substituent, calculated (gas phase, 298.15 K, ±2 kJ/mol)**

Bond dissociation enthalpy

{"substituent": "dimethylamino", "molecule": "CN(C)c1nc2ccc(Cl)cc2[nH]1", "product": "CN(C)c1nc2c[c]c(Cl)cc2[nH]1 + [H]", "bond_dissociation_enthalpy_kj_per_mol": 479.3}
{"substituent": "hydroxymethyl", "molecule": "OCc1nc2ccc(Cl)cc2[nH]1", "product": "OCc1nc2c[c]c(Cl)cc2[nH]1 + [H]", "bond_dissociation_enthalpy_kj_per_mol": 479.5}
{"substituent": "aminomethyl", "molecule": "NCc1nc2ccc(Cl)cc2[nH]1", "product": "NCc1nc2c[c]c(Cl)cc2[nH]1 + [H]", "bond_dissociation_enthalpy_kj_per_mol": 479.6}
{"substituent": "amino", "molecule": "Nc1nc2ccc(Cl)cc2[nH]1", "product": "Nc1nc2c[c]c(Cl)cc2[nH]1 + [H]", "bond_dissociation_enthalpy_kj_per_mol": 479.6}
{"substituent": "cyclopropyl", "molecule": "Clc1ccc2nc(C3CC3)[nH]c2c1", "product": "Clc1[c]cc2nc(C3CC3)[nH]c2c1 + [H]", "bond_dissociation_enthalpy_kj_per_mol": 479.7}
{"substituent": "isopropyl", "molecule": "CC(C)c1nc2ccc(Cl)cc2[nH]1", "product": "CC(C)c1nc2c[c]c(Cl)cc2[nH]1 + [H]", "bond_dissociation_enthalpy_kj_per_mol": 479.7}
{"substituent": "acetamido", "molecule": "CC(=O)Nc1nc2ccc(Cl)cc2[nH]1", "product": "CC(=O)Nc1nc2c[c]c(Cl)cc2[nH]1 + [H]", "bond_dissociation_enthalpy_kj_per_mol": 479.7}
{"substituent": "ethyl", "molecule": "CCc1nc2ccc(Cl)cc2[nH]1", "product": "CCc1nc2c[c]c(Cl)cc2[nH]1 + [H]", "bond_dissociation_enthalpy_kj_per_mol": 479.8}
{"substituent": "benzyl", "molecule": "Clc1ccc2nc(Cc3ccccc3)[nH]c2c1", "product": "Clc1[c]cc2nc(Cc3ccccc3)[nH]c2c1 + [H]", "bond_dissociation_enthalpy_kj_per_mol": 479.8}
{"substituent": "tert-butyl", "molecule": "CC(C)(C)c1nc2ccc(Cl)cc2[nH]1", "product": "CC(C)(C)c1nc2c[c]c(Cl)cc2[nH]1 + [H]", "bond_dissociation_enthalpy_kj_per_mol": 479.9}
{"substituent": "methoxy", "molecule": "COc1nc2ccc(Cl)cc2[nH]1", "product": "COc1nc2c[c]c(Cl)cc2[nH]1 + [H]", "bond_dissociation_enthalpy_kj_per_mol": 479.9}
{"substituent": "methyl", "molecule": "Cc1nc2ccc(Cl)cc2[nH]1", "product": "Cc1nc2c[c]c(Cl)cc2[nH]1 + [H]", "bond_dissociation_enthalpy_kj_per_mol": 480.0}
{"substituent": "hydroxy", "molecule": "Oc1nc2ccc(Cl)cc2[nH]1", "product": "Oc1nc2c[c]c(Cl)cc2[nH]1 + [H]", "bond_dissociation_enthalpy_kj_per_mol": 480.1}
{"substituent": "phenyl", "molecule": "Clc1ccc2nc(-c3ccccc3)[nH]c2c1", "product": "Clc1[c]cc2nc(-c3ccccc3)[nH]c2c1 + [H]", "bond_dissociation_enthalpy_kj_per_mol": 480.1}
{"substituent": "acetoxy", "molecule": "CC(=O)Oc1nc2ccc(Cl)cc2[nH]1", "product": "CC(=O)Oc1nc2c[c]c(Cl)cc2[nH]1 + [H]", "bond_dissociation_enthalpy_kj_per_mol": 480.1}
{"substituent": "methylthio", "molecule": "CSc1nc2ccc(Cl)cc2[nH]1", "product": "CSc1nc2c[c]c(Cl)cc2[nH]1 + [H]", "bond_dissociation_enthalpy_kj_per_mol": 480.1}
{"substituent": "H", "molecule": "Clc1ccc2nc[nH]c2c1", "product": "Clc1[c]cc2nc[nH]c2c1 + [H]", "bond_dissociation_enthalpy_kj_per_mol": 480.1}
{"substituent": "vinyl", "molecule": "C=Cc1nc2ccc(Cl)cc2[nH]1", "product": "C=Cc1nc2c[c]c(Cl)cc2[nH]1 + [H]", "bond_dissociation_enthalpy_kj_per_mol": 480.3}
{"substituent": "mercapto", "molecule": "Sc1nc2ccc(Cl)cc2[nH]1", "product": "Sc1nc2c[c]c(Cl)cc2[nH]1 + [H]", "bond_dissociation_enthalpy_kj_per_mol": 480.3}
{"substituent": "ethynyl", "molecule": "C#Cc1nc2ccc(Cl)cc2[nH]1", "product": "C#Cc1nc2c[c]c(Cl)cc2[nH]1 + [H]", "bond_dissociation_enthalpy_kj_per_mol": 480.5}
{"substituent": "methoxycarbonyl", "molecule": "COC(=O)c1nc2ccc(Cl)cc2[nH]1", "product": "COC(=O)c1nc2c[c]c(Cl)cc2[nH]1 + [H]", "bond_dissociation_enthalpy_kj_per_mol": 480.5}
{"substituent": "carbamoyl", "molecule": "NC(=O)c1nc2ccc(Cl)cc2[nH]1", "product": "NC(=O)c1nc2c[c]c(Cl)cc2[nH]1 + [H]", "bond_dissociation_enthalpy_kj_per_mol": 480.5}
{"substituent": "fluoro", "molecule": "Fc1nc2ccc(Cl)cc2[nH]1", "product": "Fc1nc2c[c]c(Cl)cc2[nH]1 + [H]", "bond_dissociation_enthalpy_kj_per_mol": 480.6}
{"substituent": "acetyl", "molecule": "CC(=O)c1nc2ccc(Cl)cc2[nH]1", "product": "CC(=O)c1nc2c[c]c(Cl)cc2[nH]1 + [H]", "bond_dissociation_enthalpy_kj_per_mol": 480.6}
{"substituent": "bromo", "molecule": "Clc1ccc2nc(Br)[nH]c2c1", "product": "Clc1[c]cc2nc(Br)[nH]c2c1 + [H]", "bond_dissociation_enthalpy_kj_per_mol": 480.6}
{"substituent": "chloro", "molecule": "Clc1ccc2nc(Cl)[nH]c2c1", "product": "Clc1[c]cc2nc(Cl)[nH]c2c1 + [H]", "bond_dissociation_enthalpy_kj_per_mol": 480.7}
{"substituent": "formyl", "molecule": "O=Cc1nc2ccc(Cl)cc2[nH]1", "product": "O=Cc1nc2c[c]c(Cl)cc2[nH]1 + [H]", "bond_dissociation_enthalpy_kj_per_mol": 480.9}
{"substituent": "methylsulfonyl", "molecule": "CS(=O)(=O)c1nc2ccc(Cl)cc2[nH]1", "product": "CS(=O)(=O)c1nc2c[c]c(Cl)cc2[nH]1 + [H]", "bond_dissociation_enthalpy_kj_per_mol": 481.0}
{"substituent": "trifluoromethyl", "molecule": "FC(F)(F)c1nc2ccc(Cl)cc2[nH]1", "product": "FC(F)(F)c1nc2c[c]c(Cl)cc2[nH]1 + [H]", "bond_dissociation_enthalpy_kj_per_mol": 481.0}
{"substituent": "carboxy", "molecule": "O=C(O)c1nc2ccc(Cl)cc2[nH]1", "product": "O=C(O)c1nc2c[c]c(Cl)cc2[nH]1 + [H]", "bond_dissociation_enthalpy_kj_per_mol": 481.2}
{"substituent": "cyano", "molecule": "N#Cc1nc2ccc(Cl)cc2[nH]1", "product": "N#Cc1nc2c[c]c(Cl)cc2[nH]1 + [H]", "bond_dissociation_enthalpy_kj_per_mol": 481.4}
{"substituent": "nitro", "molecule": "O=[N+]([O-])c1nc2ccc(Cl)cc2[nH]1", "product": "O=[N+]([O-])c1nc2c[c]c(Cl)cc2[nH]1 + [H]", "bond_dissociation_enthalpy_kj_per_mol": 481.5}

{"substituent": "fluoromethyl", "molecule": "CS(=O)(=O)CSSCCF", "product": "CS(=O)(=O)[CH]SSCCF + [H]", "bond_dissociation_enthalpy_kj_per_mol": 390.4}
{"substituent": "tert-butyl", "molecule": "CC(C)(C)CSSCS(C)(=O)=O", "product": "CC(C)(C)CSS[CH]S(C)(=O)=O + [H]", "bond_dissociation_enthalpy_kj_per_mol": 392.3}
{"substituent": "H", "molecule": "CSSCS(C)(=O)=O", "product": "CSS[CH]S(C)(=O)=O + [H]", "bond_dissociation_enthalpy_kj_per_mol": 393.2}
{"substituent": "propynyl", "molecule": "CC#CCSSCS(C)(=O)=O", "product": "CC#CCSS[CH]S(C)(=O)=O + [H]", "bond_dissociation_enthalpy_kj_per_mol": 394.9}
{"substituent": "isopropyl", "molecule": "CC(C)CSSCS(C)(=O)=O", "product": "CC(C)CSS[CH]S(C)(=O)=O + [H]", "bond_dissociation_enthalpy_kj_per_mol": 396.0}
{"substituent": "4-chlorophenyl", "molecule": "CS(=O)(=O)CSSCc1ccc(Cl)cc1", "product": "CS(=O)(=O)[CH]SSCc1ccc(Cl)cc1 + [H]", "bond_dissociation_enthalpy_kj_per_mol": 397.6}
{"substituent": "4-nitrophenyl", "molecule": "CS(=O)(=O)CSSCc1ccc([N+](=O)[O-])cc1", "product": "CS(=O)(=O)[CH]SSCc1ccc([N+](=O)[O-])cc1 + [H]", "bond_dissociation_enthalpy_kj_per_mol": 397.8}
{"substituent": "dimethylphosphino", "molecule": "CP(C)CSSCS(C)(=O)=O", "product": "CP(C)CSS[CH]S(C)(=O)=O + [H]", "bond_dissociation_enthalpy_kj_per_mol": 401.7}
{"substituent": "acetyl", "molecule": "CC(=O)CSSCS(C)(=O)=O", "product": "CC(=O)CSS[CH]S(C)(=O)=O + [H]", "bond_dissociation_enthalpy_kj_per_mol": 402.1}
{"substituent": "chloro", "molecule": "CS(=O)(=O)CSSCCl", "product": "CS(=O)(=O)[CH]SSCCl + [H]", "bond_dissociation_enthalpy_kj_per_mol": 405.9}

Deprotonation enthalpy

{"substituent": "nitro", "molecule": "CS(=O)(=O)CC(N)C[N+](=O)[O-]", "product": "CS(=O)(=O)CC(N)[CH-][N+](=O)[O-]", "deprotonation_enthalpy_kj_per_mol": 1418.7}
{"substituent": "formyl", "molecule": "CS(=O)(=O)CC(N)CC=O", "product": "CS(=O)(=O)CC(N)[CH-]C=O", "deprotonation_enthalpy_kj_per_mol": 1451.3}
{"substituent": "acetyl", "molecule": "CC(=O)CC(N)CS(C)(=O)=O", "product": "CC(=O)[CH-]C(N)CS(C)(=O)=O", "deprotonation_enthalpy_kj_per_mol": 1466.5}
{"substituent": "carboxy", "molecule": "CS(=O)(=O)CC(N)CC(=O)O", "product": "CS(=O)(=O)CC(N)[CH-]C(=O)O", "deprotonation_enthalpy_kj_per_mol": 1472.4}
{"substituent": "methylsulfonyl", "molecule": "CS(=O)(=O)CC(N)CS(C)(=O)=O", "product": "CS(=O)(=O)[CH-]C(N)CS(C)(=O)=O", "deprotonation_enthalpy_kj_per_mol": 1481.4}
{"substituent": "cyano", "molecule": "CS(=O)(=O)CC(N)CC#N", "product": "CS(=O)(=O)CC(N)[CH-]C#N", "deprotonation_enthalpy_kj_per_mol": 1490.0}
{"substituent": "methoxycarbonyl", "molecule": "COC(=O)CC(N)CS(C)(=O)=O", "product": "COC(=O)[CH-]C(N)CS(C)(=O)=O", "deprotonation_enthalpy_kj_per_mol": 1491.6}
{"substituent": "carbamoyl", "molecule": "CS(=O)(=O)CC(N)CC(N)=O", "product": "CS(=O)(=O)CC(N)[CH-]C(N)=O", "deprotonation_enthalpy_kj_per_mol": 1505.2}